Calculated isomers of C6H11NO2S (gas phase, 298.15 K, ±0.2 kcal/mol):

isomer	ΔH relative to the lowest isomer listed (kcal/mol)
COC(=O)[C@H]1C[C@H](CN)S1	0.1
COC(=O)[C@H]1C[C@@H](CN)S1	0.0